**Bond strengths (calculated, gas phase, 298.15 K, ±2 kJ/mol)**

CC(C)CC(=O)CC(O)c1ccccc1:

bond	radicals formed	bond dissociation enthalpy (kJ/mol)
C-H	CC(C)CC(=O)CC(O)c1cc[c]cc1 + [H]	472
C-H	CC(C)CC(=O)CC(O)c1c[c]ccc1 + [H]	471
C-H	CC(C)CC(=O)CC(O)c1[c]cccc1 + [H]	469
O-H	CC(C)CC(=O)CC([O])c1ccccc1 + [H]	450
C-H	[CH2]C(C)CC(=O)CC(O)c1ccccc1 + [H]	427
C-C	CC(C)CC(=O)C[CH]O + [c]1ccccc1	413
C-H	C[C](C)CC(=O)CC(O)c1ccccc1 + [H]	405
C-H	CC(C)CC(=O)[CH]C(O)c1ccccc1 + [H]	396
C-H	CC(C)[CH]C(=O)CC(O)c1ccccc1 + [H]	383
C-C	[CH3] + C[CH]CC(=O)CC(O)c1ccccc1	372
C-C	CC(C)C[C]=O + [CH2]C(O)c1ccccc1	366
C-O	CC(C)CC(=O)C[CH]c1ccccc1 + [OH]	359
C-C	[CH2]C(C)C + O=[C]CC(O)c1ccccc1	358
C-H	CC(C)CC(=O)C[C](O)c1ccccc1 + [H]	348
C-C	C[CH]C + [CH2]C(=O)CC(O)c1ccccc1	346
C-C	[CH2]C(=O)CC(C)C + O[CH]c1ccccc1	301

CC(O)CC(=O)CN(C)C:

bond	radicals formed	bond dissociation enthalpy (kJ/mol)
O-H	CC([O])CC(=O)CN(C)C + [H]	452
C-H	[CH2]C(O)CC(=O)CN(C)C + [H]	430
C-O	C[CH]CC(=O)CN(C)C + [OH]	408
C-H	CC(O)[CH]C(=O)CN(C)C + [H]	390
C-H	[CH2]N(C)CC(=O)CC(C)O + [H]	390
C-H	C[C](O)CC(=O)CN(C)C + [H]	388
C-C	[CH3] + CN(C)CC(=O)C[CH]O	358
C-C	[CH2]C(C)O + CN(C)C[C]=O	357
C-C	C[CH]O + [CH2]C(=O)CN(C)C	345
C-N	C[N]CC(=O)CC(C)O + [CH3]	330
C-H	CC(O)CC(=O)[CH]N(C)C + [H]	322
C-C	CC(O)C[C]=O + [CH2]N(C)C	317
C-N	[CH2]C(=O)CC(C)O + C[N]C	305

CC(O)CC(=O)CS(C)(=O)=O:

bond	radicals formed	bond dissociation enthalpy (kJ/mol)
O-H	CC([O])CC(=O)CS(C)(=O)=O + [H]	455
C-H	[CH2]S(=O)(=O)CC(=O)CC(C)O + [H]	438
C-H	[CH2]C(O)CC(=O)CS(C)(=O)=O + [H]	431
C-H	CC(O)CC(=O)[CH]S(C)(=O)=O + [H]	416
C-O	C[CH]CC(=O)CS(C)(=O)=O + [OH]	408
C-H	C[C](O)CC(=O)CS(C)(=O)=O + [H]	395
C-H	CC(O)[CH]C(=O)CS(C)(=O)=O + [H]	393
C-C	[CH2]C(C)O + CS(=O)(=O)C[C]=O	378
C-C	[CH3] + CS(=O)(=O)CC(=O)C[CH]O	367
C-C	CC(O)C[C]=O + [CH2]S(C)(=O)=O	363
C-C	C[CH]O + [CH2]C(=O)CS(C)(=O)=O	347
C-S	CC(O)CC(=O)C[S](=O)=O + [CH3]	311
C-S	[CH2]C(=O)CC(C)O + C[S](=O)=O	273

CC(O)CC(=O)C[N+](=O)[O-]:

bond	radicals formed	bond dissociation enthalpy (kJ/mol)
O-H	CC([O])CC(=O)C[N+](=O)[O-] + [H]	456
C-H	[CH2]C(O)CC(=O)C[N+](=O)[O-] + [H]	431
C-O	C[CH]CC(=O)C[N+](=O)[O-] + [OH]	406
C-H	CC(O)CC(=O)[CH][N+](=O)[O-] + [H]	403
C-H	CC(O)[CH]C(=O)C[N+](=O)[O-] + [H]	392
C-H	C[C](O)CC(=O)C[N+](=O)[O-] + [H]	391
C-C	[CH2]C(C)O + O=[C]C[N+](=O)[O-]	370
C-C	[CH3] + O=C(C[CH]O)C[N+](=O)[O-]	369
C-C	C[CH]O + [CH2]C(=O)C[N+](=O)[O-]	344
C-C	CC(O)C[C]=O + [CH2][N+](=O)[O-]	338
C-N	[CH2]C(=O)CC(C)O + O=[N+][O-]	214

CCC(=O)CC(O)C(C)C:

bond	radicals formed	bond dissociation enthalpy (kJ/mol)
O-H	CCC(=O)CC([O])C(C)C + [H]	453
C-H	[CH2]CC(=O)CC(O)C(C)C + [H]	426
C-H	[CH2]C(C)C(O)CC(=O)CC + [H]	424
C-O	CCC(=O)C[CH]C(C)C + [OH]	409
C-H	CCC(=O)CC(O)[C](C)C + [H]	408
C-H	CCC(=O)[CH]C(O)C(C)C + [H]	392
C-H	CCC(=O)C[C](O)C(C)C + [H]	391
C-H	C[CH]C(=O)CC(O)C(C)C + [H]	382
C-C	C[CH]C(O)CC(=O)CC + [CH3]	372
C-C	CC[C]=O + [CH2]C(O)C(C)C	361
C-C	CCC(=O)C[CH]O + C[CH]C	357
C-C	[CH2]C + CC(C)C(O)C[C]=O	355
C-C	[CH3] + [CH2]C(=O)CC(O)C(C)C	354
C-C	[CH2]C(=O)CC + CC(C)[CH]O	348

CCC(O)CC(=O)Cc1ccc(C)cc1:

bond	radicals formed	bond dissociation enthalpy (kJ/mol)
C-H	CCC(O)CC(=O)Cc1[c]cc(C)cc1 + [H]	471
C-H	CCC(O)CC(=O)Cc1c[c]c(C)cc1 + [H]	471
O-H	CCC([O])CC(=O)Cc1ccc(C)cc1 + [H]	450
C-C	CCC(O)CC(=O)Cc1cc[c]cc1 + [CH3]	433
C-H	[CH2]CC(O)CC(=O)Cc1ccc(C)cc1 + [H]	424
C-H	C[CH]C(O)CC(=O)Cc1ccc(C)cc1 + [H]	418
C-O	CC[CH]CC(=O)Cc1ccc(C)cc1 + [OH]	410
C-C	[CH2]C(=O)CC(O)CC + Cc1cc[c]cc1	408
C-H	CCC(O)[CH]C(=O)Cc1ccc(C)cc1 + [H]	394
C-H	CC[C](O)CC(=O)Cc1ccc(C)cc1 + [H]	392
C-C	[CH3] + [CH2]C(O)CC(=O)Cc1ccc(C)cc1	380
C-H	[CH2]c1ccc(CC(=O)CC(O)CC)cc1 + [H]	376
C-C	[CH2]C(O)CC + Cc1ccc(C[C]=O)cc1	367
C-C	[CH2]C + Cc1ccc(CC(=O)C[CH]O)cc1	361
C-H	CCC(O)CC(=O)[CH]c1ccc(C)cc1 + [H]	355
C-C	CC[CH]O + [CH2]C(=O)Cc1ccc(C)cc1	352
C-C	CCC(O)C[C]=O + [CH2]c1ccc(C)cc1	305